**Acidities (computed, isolated molecules, 298.15 K, from a machine-learned potential, ±2 kJ/mol)**

C=CC(O)(C#N)C[N+](=O)[O-]

ion formed	atom	deprotonation enthalpy (kJ/mol)
C=CC(O)(C#N)[CH-][N+](=O)[O-]	C	1393.9
C=CC([O-])(C#N)C[N+](=O)[O-]	O	1419.8

C=CC(O)(C#N)Cc1ccccc1

ion formed	atom	deprotonation enthalpy (kJ/mol)
C=CC([O-])(C#N)Cc1ccccc1	O	1461.5

C=CCC(C)(O)C#N

ion formed	atom	deprotonation enthalpy (kJ/mol)
C=CCC(C)([O-])C#N	O	1484.2

C=CCC(O)(C#N)COC

ion formed	atom	deprotonation enthalpy (kJ/mol)
C=CCC([O-])(C#N)COC	O	1473.4

CC#CC(O)(C#N)CS

ion formed	atom	deprotonation enthalpy (kJ/mol)
CC#CC(O)(C#N)C[S-]	S	1393.5

CC#CCC(O)(C#N)C1CCC1

ion formed	atom	deprotonation enthalpy (kJ/mol)
CC#CCC([O-])(C#N)C1CCC1	O	1470.9